One bond to hydrogen stretched or pressed, calculated positions (Å) and forces (eV/Å, ±0.009). Atoms in the order of the SMILES, hydrogens last

molecule,bond,relaxed length (Å),length (Å),"force on H, away from its neighbour (eV/Å)",energy above the relaxed shape (eV)
C=C(C)C[C@H](Cl)c1ccc(Cl)cc1,C3–H17,1.092,1.309,-3.867,0.517
CC(=O)NNC(=S)NO,C1–H10,1.088,1.305,-4.044,0.539

C=C(C)C[C@H](Cl)c1ccc(Cl)cc1:

{"atoms": ["C", "C", "C", "C", "C", "Cl", "C", "C", "C", "C", "Cl", "C", "C", "H", "H", "H", "H", "H", "H", "H", "H", "H", "H", "H", "H"],
 "positions": [[-0.105, -2.002, 2.294], [0.516, -1.576, 1.192], [1.695, -0.65, 1.245], [0.039, -2.016, -0.173], [-1.118, -1.149, -0.672], [-1.693, -1.818, -2.244], [-0.76, 0.302, -0.816], [-1.234, 1.223, 0.113], [-0.846, 2.558, 0.059], [0.02, 2.966, -0.944], [0.504, 4.625, -1.032], [0.499, 2.066, -1.89], [0.107, 0.737, -1.819], [0.211, -1.684, 3.277], [-0.941, -2.688, 2.238], [1.497, 0.272, 0.698], [2.736, -1.211, 0.683], [1.95, -0.397, 2.272], [0.851, -1.963, -0.9], [-0.309, -3.048, -0.136], [-1.961, -1.249, 0.007], [-1.906, 0.895, 0.896], [-1.214, 3.272, 0.779], [1.166, 2.408, -2.667], [0.469, 0.034, -2.557]],
 "forces": [[0.035, 0.025, 0.024], [0.223, -0.051, -0.148], [2.502, -1.479, -1.381], [-0.03, 0.003, 0.002], [-0.017, -0.013, -0.006], [-0.005, 0.006, 0.015], [0.026, 0.007, -0.02], [-0.024, -0.023, 0.035], [0.0, 0.004, -0.016], [-0.006, 0.008, -0.002], [0.0, -0.004, 0.009], [-0.002, -0.001, 0.018], [0.004, -0.009, -0.005], [0.01, -0.009, 0.014], [-0.017, 0.012, -0.007], [0.169, -0.082, -0.122], [-3.067, 1.669, 1.661], [0.159, -0.091, -0.063], [0.01, -0.003, 0.018], [0.01, 0.008, 0.001], [0.006, 0.001, -0.005], [0.015, 0.01, -0.019], [0.004, 0.009, 0.004], [0.004, 0.002, -0.009], [-0.007, 0.002, 0.005]]}

CC(=O)NNC(=S)NO:

{"atoms": ["C", "C", "O", "N", "N", "C", "S", "N", "O", "H", "H", "H", "H", "H", "H", "H"],
 "positions": [[1.046, -2.405, 1.456], [0.119, -1.576, 0.617], [-1.014, -1.91, 0.313], [0.643, -0.405, 0.164], [-0.215, 0.431, -0.512], [0.08, 1.719, -0.651], [1.472, 2.435, -0.099], [-0.847, 2.448, -1.382], [-2.14, 1.87, -1.395], [0.482, -2.613, 2.614], [1.18, -3.369, 0.971], [2.015, -1.934, 1.6], [1.452, 0.073, 0.54], [-1.136, 0.046, -0.667], [-0.905, 3.4, -1.046], [-2.324, 1.757, -2.332]],
 "forces": [[-1.521, -0.561, 3.065], [-0.162, -0.031, 0.19], [0.039, 0.006, -0.038], [-0.007, -0.012, -0.001], [0.048, -0.035, 0.027], [-0.009, 0.028, -0.022], [0.005, 0.005, 0.0], [-0.008, -0.014, 0.007], [0.009, 0.008, 0.012], [1.746, 0.655, -3.588], [-0.083, -0.04, 0.182], [-0.054, -0.008, 0.165], [0.017, 0.014, 0.014], [-0.027, -0.016, -0.001], [0.003, -0.003, 0.002], [0.003, 0.003, -0.011]]}